**Calculated conformers (gas phase, atoms numbered as in the SMILES, hydrogens last, from a machine-learned potential, ±0.1 kcal/mol)**

**C=C(OCc1cnco1)[C@]1(NC)C[C@](OC)(SC)CN1**

conformer: shape | relative energy (kcal/mol)
1: C1-C2-O3-C4 -10°; C2-O3-C4-C5 -172°; O3-C4-C5-C6 103°; C1-C2-C10-N11 -94°; C2-C10-N11-C12 -65° | 0.00
2: C1-C2-O3-C4 -19°; C2-O3-C4-C5 -68°; O3-C4-C5-C6 118°; C1-C2-C10-N11 -100°; C2-C10-N11-C12 -59° | 0.86
3: C1-C2-O3-C4 -1°; C2-O3-C4-C5 -178°; O3-C4-C5-C6 3°; C1-C2-C10-N11 -6°; C2-C10-N11-C12 -69° | 1.18
4: C1-C2-O3-C4 2°; C2-O3-C4-C5 179°; O3-C4-C5-C6 107°; C1-C2-C10-N11 -78°; C2-C10-N11-C12 -54° | 1.27
5: C1-C2-O3-C4 -3°; C2-O3-C4-C5 -179°; O3-C4-C5-C6 -110°; C1-C2-C10-N11 0°; C2-C10-N11-C12 -75° | 1.59

**Cc1nc(C(=O)Nc2cc(B(O)O)ccn2)nnc1/C=N/O**

1: N3-C4-C5-O6 0°; C4-C5-N7-C8 179°; C5-N7-C8-C9 2°; C9-C10-B11-O12 180°; C10-B11-O12-H28 180° | 0.00
2: N3-C4-C5-O6 0°; C4-C5-N7-C8 180°; C5-N7-C8-C9 0°; C9-C10-B11-O12 1°; C10-B11-O12-H28 0° | 0.77
3: N3-C4-C5-O6 179°; C4-C5-N7-C8 180°; C5-N7-C8-C9 5°; C9-C10-B11-O12 154°; C10-B11-O12-H28 -5° | 0.98
4: N3-C4-C5-O6 -1°; C4-C5-N7-C8 -180°; C5-N7-C8-C9 0°; C9-C10-B11-O12 -179°; C10-B11-O12-H28 -180° | 3.97
5: N3-C4-C5-O6 -1°; C4-C5-N7-C8 -179°; C5-N7-C8-C9 -1°; C9-C10-B11-O12 -179°; C10-B11-O12-H28 -180° | 4.42

**CC(=O)N[C@H]1C[C@H]1SC[C@@H]1CCSCC[C@H]1C=O**

1: C1-C2-N4-C5 -21°; C2-N4-C5-C6 -173°; C6-C7-S8-C9 142°; C7-S8-C9-C10 -141°; S8-C9-C10-C11 -58° | 0.00
2: C1-C2-N4-C5 179°; C2-N4-C5-C6 115°; C6-C7-S8-C9 -58°; C7-S8-C9-C10 -64°; S8-C9-C10-C11 -64° | 0.53
3: C1-C2-N4-C5 173°; C2-N4-C5-C6 146°; C6-C7-S8-C9 -64°; C7-S8-C9-C10 -72°; S8-C9-C10-C11 -68° | 0.86
4: C1-C2-N4-C5 174°; C2-N4-C5-C6 179°; C6-C7-S8-C9 -70°; C7-S8-C9-C10 -66°; S8-C9-C10-C11 95° | 0.94